Electron affinities of radicals, computed (gas phase, 298.15 K, ±0.6 kcal/mol):

| radical | anion | electron affinity (kcal/mol) |
| --- | --- | --- |
| [NH]C(=O)c1ccc2ccc([N+](=O)[O-])nc2c1 | [NH-]C(=O)c1ccc2ccc([N+](=O)[O-])nc2c1 | 81.6 |